# Computed enthalpies of isomers (gas phase, 298.15 K)

## C11H17N3O2S (±0.3 kcal/mol)

{"isomer": "CN[C@H]1CNC[C@@H]1NS(=O)(=O)c1ccccc1", "relative_enthalpy_kcal_per_mol": 2.4}
{"isomer": "CN[C@H]1CNC[C@H]1NS(=O)(=O)c1ccccc1", "relative_enthalpy_kcal_per_mol": 0.0}

## C6H9NO2S2 (±0.2 kcal/mol)

{"isomer": "CS(=O)(=O)[C@H]1SCC[C@H]1C#N", "relative_enthalpy_kcal_per_mol": 2.9}
{"isomer": "CS(=O)(=O)[C@H]1SCC[C@@H]1C#N", "relative_enthalpy_kcal_per_mol": 0.0}

## C9H15N2O4PS2 (±0.3 kcal/mol)

{"isomer": "CP(C)COc1nnoc1S[C@H]1C[C@H]1S(C)(=O)=O", "relative_enthalpy_kcal_per_mol": 4.0}
{"isomer": "CP(C)COc1nnoc1S[C@H]1C[C@@H]1S(C)(=O)=O", "relative_enthalpy_kcal_per_mol": 0.0}

## C6H7N3O2 (±0.5 kcal/mol)

{"isomer": "COc1cncnc1/C=N\\O", "relative_enthalpy_kcal_per_mol": 78.0}
{"isomer": "CC(=O)c1nc(C(N)=O)c[nH]1", "relative_enthalpy_kcal_per_mol": 0.0}
{"isomer": "COC(=O)c1cnc(N)cn1", "relative_enthalpy_kcal_per_mol": 20.8}
{"isomer": "NC(=O)c1ncc(CO)cn1", "relative_enthalpy_kcal_per_mol": 20.9}
{"isomer": "NN(C(=O)O)c1ccncc1", "relative_enthalpy_kcal_per_mol": 31.2}
{"isomer": "O=[N+]([O-])c1cc(C2CC2)n[nH]1", "relative_enthalpy_kcal_per_mol": 118.3}

## C8H18Si2 (±0.2 kcal/mol)

{"isomer": "C[Si](C)(C)/C(=C/[SiH3])C1CC1", "relative_enthalpy_kcal_per_mol": 0.0}
{"isomer": "C[Si](C)(C)/C(=C\\[SiH3])C1CC1", "relative_enthalpy_kcal_per_mol": 1.1}

## C11H20N4O (±0.3 kcal/mol)

{"isomer": "CN(C)[C@]1(NN)CC[C@H](C#N)C[C@H](C=O)C1", "relative_enthalpy_kcal_per_mol": 0.9}
{"isomer": "CN(C)[C@]1(NN)CC[C@@H](C#N)C[C@H](C=O)C1", "relative_enthalpy_kcal_per_mol": 0.0}
{"isomer": "CN(C)[C@]1(NN)CC[C@H](C#N)C[C@@H](C=O)C1", "relative_enthalpy_kcal_per_mol": 2.2}
{"isomer": "CN(C)[C@]1(NN)CC[C@@H](C#N)C[C@@H](C=O)C1", "relative_enthalpy_kcal_per_mol": 2.7}